Conformers (computed, isolated molecules, atoms numbered as in the SMILES, hydrogens last, machine-learned potential, ±0.1 kcal/mol):

N#C[C@@H]1C[C@H](CN)CCC1=O

conformer: shape | relative energy (kcal/mol)
1: C4-C5-C6-N7 63°; C5-C6-N7-H18 -169° | 0.00
2: C4-C5-C6-N7 174°; C5-C6-N7-H18 -73° | 0.06
3: C4-C5-C6-N7 62°; C5-C6-N7-H18 56° | 0.71
4: C4-C5-C6-N7 175°; C5-C6-N7-H18 -57° | 0.76
5: C4-C5-C6-N7 57°; C5-C6-N7-H18 -161° | 0.87

N#C[C@@H]1C[C@H](CO)CCC1=O

1: C4-C5-C6-O7 62°; C5-C6-O7-H18 -178° | 0.00
2: C4-C5-C6-O7 176°; C5-C6-O7-H18 180° | 0.05
3: C4-C5-C6-O7 -62°; C5-C6-O7-H18 178° | 0.29
4: C4-C5-C6-O7 178°; C5-C6-O7-H18 -74° | 0.62
5: C4-C5-C6-O7 -64°; C5-C6-O7-H18 83° | 0.93

N#C[C@@H]1C[C@@H](O)CCC1=O

conformer: shape; relative energy (kcal/mol)
1: C4-C5-O6-H15 -175°; 0.00
2: C4-C5-O6-H15 -68°; 0.00
3: C4-C5-O6-H15 -68°; 0.48
4: C4-C5-O6-H15 -169°; 3.45
5: C4-C5-O6-H15 -68°; 3.82

N#C[C@@H]1C[C@H](O)CCC1=O

1: C4-C5-O6-H15 61°; 0.00
2: C4-C5-O6-H15 -180°; 0.11
3: C4-C5-O6-H15 -69°; 1.99
4: C4-C5-O6-H15 55°; 3.02
5: C4-C5-O6-H15 -180°; 3.28

N#C[C@@H]1CCC(=O)[C@H](C#N)C1

1: differs in other angles; 0.00
2: differs in other angles; 1.12
3: differs in other angles; 3.31
4: differs in other angles; 3.95

N#C[C@@H]1CCC(=O)[C@@H](C(=O)O)C1

conformer: shape | relative energy (kcal/mol)
1: C6-C8-C9-O10 98°; C8-C9-O11-H19 176° | 0.00
2: C6-C8-C9-O10 172°; C8-C9-O11-H19 5°; hydrogen bond O11-H···O7 1.71 Å | 0.22
3: C6-C8-C9-O10 48°; C8-C9-O11-H19 -178° | 1.08
4: C6-C8-C9-O10 126°; C8-C9-O11-H19 5°; hydrogen bond O11-H···O7 2.10 Å | 2.63
5: C6-C8-C9-O10 143°; C8-C9-O11-H19 11°; hydrogen bond O11-H···O7 1.79 Å | 3.99